# Reaction enthalpies from bond strengths, computed (isolated molecules, 298.15 K, bond dissociation enthalpies in kJ/mol, ±2 kJ/mol)

C#CC1COC(C=[N+]=[N-])C1 + N → C#CN + [N-]=[N+]=CC1CCCO1
Broken: C-C in C#CC1COC(C=[N+]=[N-])C1 512.6, N-H in N 448.6
Formed: C-N in C#CN 505.5, C-H in [N-]=[N+]=CC1CCCO1 409.7
ΔH = 961.2 - 915.2 = 46.0 kJ/mol

C#CC1COC(CC)C1 + F → CCF + C#CC1CCOC1
Broken: C-C in C#CC1COC(CC)C1 357.8, F-H in F 570.3
Formed: C-F in CCF 473.2, C-H in C#CC1CCOC1 391.5
ΔH = 928.1 - 864.7 = 63.4 kJ/mol

C#CC1COC(Cl)C1 + Cl → C#CC1COC(Cl)C1Cl + [H][H]
Broken: C-H in C#CC1COC(Cl)C1 414.5, Cl-H in Cl 431.1
Formed: C-Cl in C#CC1COC(Cl)C1Cl 340.5, H-H in [H][H] 435.4
ΔH = 845.6 - 775.9 = 69.7 kJ/mol

C#CC1COC(F)C1 + ClCl → C#CCl + FC1CC(Cl)CO1
Broken: C-C in C#CC1COC(F)C1 513.1, Cl-Cl in ClCl 242.0
Formed: C-Cl in C#CCl 458.6, C-Cl in FC1CC(Cl)CO1 342.4
ΔH = 755.1 - 801.0 = -45.9 kJ/mol